**Isomers, calculated (isolated molecules, 298.15 K)**

C4H8N2O3 (±0.008 eV)

isomer: enthalpy above the lowest of these (eV)
- N/C=N\OC(=O)CCO: 0.000
- N/C=N/OC(=O)CCO: 0.162

C13H14NP (±0.03 eV)

- CP(C)C1=C[C@@H](c2ccc(C#N)cc2)C1: 1.246
- CP(C)[C@H]1[C@@H]2[C@@H](c3ccc(C#N)cc3)[C@@H]21: 1.980
- c1ccc(C[P@@H]Cc2ccncc2)cc1: 0.000
- CP(C)CC=C=Cc1ccc(C#N)cc1: 1.336

C9H10O3 (±0.01 eV)

- CC#C[C@@H](O)/C=C/C(=O)[C@H]1CO1: 0.003
- CC#C[C@@H](O)/C=C\C(=O)[C@@H]1CO1: 0.065
- CC#C[C@@H](O)/C=C\C(=O)[C@H]1CO1: 0.046
- CC#C[C@@H](O)/C=C/C(=O)[C@@H]1CO1: 0.000